**Conformers of CC(C)(C)COC(=O)/C=C/Cc1ccccc1, calculated (gas phase, atoms numbered as in the SMILES, hydrogens last, from a machine-learned potential, ±0.4 kJ/mol)**

conformer,shape,energy above the lowest (kJ/mol)
1,C1-C2-C5-O6 -179°; C2-C5-O6-C7 -175°; C5-O6-C7-O8 0°; O6-C7-C9-C10 -176°; C9-C10-C11-C12 4°,0.0
2,C1-C2-C5-O6 -62°; C2-C5-O6-C7 176°; C5-O6-C7-O8 0°; O6-C7-C9-C10 178°; C9-C10-C11-C12 118°,2.2
3,C1-C2-C5-O6 -61°; C2-C5-O6-C7 -180°; C5-O6-C7-O8 0°; O6-C7-C9-C10 0°; C9-C10-C11-C12 0°,2.7
4,C1-C2-C5-O6 -180°; C2-C5-O6-C7 178°; C5-O6-C7-O8 0°; O6-C7-C9-C10 -1°; C9-C10-C11-C12 117°,3.3
5,C1-C2-C5-O6 -179°; C2-C5-O6-C7 -176°; C5-O6-C7-O8 1°; O6-C7-C9-C10 3°; C9-C10-C11-C12 122°,3.3